Geometry (calculated, gas phase, Å, at the energy minimum)

46
C15H26N4S
C -2.08 0.83 -2.21
H 3.63 -1.79 1.57
H -0.28 3.85 0.59
H -0.72 -3.18 -0.32
H 2.90 0.49 1.27
C -2.62 2.24 -2.43
C 0.03 -4.02 1.55
C -1.46 3.22 -2.62
C 2.01 -2.77 0.53
H -0.94 2.97 -3.55
H -1.46 -2.50 1.13
H 1.33 -2.55 -0.29
H -1.86 3.16 0.22
H -2.89 0.13 -2.00
H 0.46 1.70 0.79
N -1.11 0.75 -1.12
H -1.84 4.23 -2.73
C 0.79 -1.82 2.47
C 2.19 -0.30 0.99
N 1.52 0.14 -0.23
H -0.39 -4.31 2.51
C 1.24 -0.57 2.13
H 0.42 3.74 -1.75
C 0.98 1.49 -0.16
H -1.90 -4.11 0.59
H 1.80 2.21 -0.24
C -1.07 -3.42 0.68
H -3.23 2.53 -1.58
H 1.89 -3.60 2.50
H 3.57 -1.44 -0.17
C -0.46 3.15 -1.47
H -1.58 0.94 -0.24
H -1.43 4.75 -0.39
N -0.09 -1.83 3.52
H 0.50 1.40 -2.23
H 2.57 -3.66 0.24
N -0.34 -0.67 4.01
H -3.27 2.25 -3.31
S 0.51 0.54 3.19
C -0.01 1.69 -1.30
H 0.41 -4.94 1.08
H 0.74 -0.47 -0.43
C -1.04 3.76 -0.19
C 2.96 -1.59 0.72
H -1.58 0.48 -3.12
C 1.22 -3.09 1.80
SMILES: CC[C@H]1CC[C@@H](NC[C@H]2NCCC[C@H]2C)c2snnc21

44
C14H25NO2S2
C 0.82 1.10 -0.21
H 0.31 -3.52 0.43
C -4.33 -0.73 2.78
C -0.27 -1.02 0.79
H -3.86 -1.64 3.14
H -3.72 0.21 -0.48
H -0.32 1.83 2.57
H -5.36 -0.94 2.49
H 1.23 0.99 2.29
H 1.15 2.08 -4.21
O -3.68 -0.25 1.62
H 2.91 1.99 -4.27
H 1.80 -1.21 1.32
C 0.79 2.38 0.64
H 1.95 0.51 -4.28
S -1.25 -1.34 2.29
N 0.95 -3.05 1.07
H -1.89 1.93 0.81
H -0.23 -1.03 -1.89
C 0.36 1.44 1.81
H 2.43 -4.06 1.67
H 1.21 -0.94 -2.86
C 1.61 -1.52 -0.84
C 1.09 -1.66 0.63
C -1.74 0.86 0.65
O 2.21 -3.72 0.81
H -2.32 0.77 2.74
H 2.14 2.52 -1.97
H -0.02 3.06 0.37
C 2.01 1.52 -3.86
C 0.80 -0.69 -1.87
H -4.32 0.03 3.57
C -0.25 0.50 0.72
C -2.35 0.11 1.87
H -0.07 1.27 -2.17
H 1.74 0.62 0.14
H 1.67 -2.54 -1.24
S -2.49 0.44 -0.95
H 1.72 2.94 0.76
H 2.64 -1.16 -0.81
C 0.82 0.85 -1.70
H 2.95 0.97 -1.99
C 2.05 1.49 -2.34
H -0.89 -1.37 -0.03
SMILES: CC[C@H]1CC[C@H](NO)[C@H]2S[C@H](OC)[C@H](S)[C@@]23CC[C@H]13

44
C14H25NO2S2
C -2.05 1.50 -2.47
C 2.87 -4.06 1.86
H 0.76 2.77 0.04
H 0.55 -3.11 1.64
C -2.26 -0.86 -0.38
C -1.45 -1.10 0.90
H 3.64 -4.75 1.53
H -1.52 -2.09 1.35
H -0.17 -2.86 -0.57
C -1.84 2.83 -3.18
C -1.00 -0.27 -1.08
H -0.87 2.85 -3.68
H 1.37 2.54 2.89
H -3.06 1.47 -2.03
H -2.61 2.99 -3.94
C 0.56 -2.11 -0.26
C -1.02 1.23 -1.37
C -1.28 2.11 -0.14
S 1.70 -1.81 -1.66
H -1.65 -0.37 1.68
C -0.14 -0.81 0.11
H -0.76 -0.78 -2.01
H -2.01 0.70 -3.21
O 2.31 -3.47 0.70
C -0.04 2.42 0.69
H -2.61 -1.77 -0.86
H 1.65 0.37 0.00
H -0.24 0.99 2.30
C 1.27 -2.59 1.01
C 0.94 0.06 0.77
O 2.67 2.22 1.49
H 3.40 1.61 1.65
H -1.88 3.67 -2.49
H -3.11 -0.18 -0.29
N 1.65 1.72 2.37
H -2.06 1.66 0.48
H 3.32 -3.30 2.50
H -1.68 3.06 -0.49
H 2.11 -4.61 2.43
C 0.51 1.29 1.55
S 1.80 -1.08 1.91
H 2.55 -2.79 -1.34
H -0.04 1.49 -1.77
H -0.27 3.25 1.37
SMILES: CC[C@H]1CC[C@H](NO)[C@H]2S[C@H](OC)[C@H](S)[C@@]23CC[C@@H]13

44
C14H25NO2S2
C -0.04 1.62 -1.71
H -2.00 1.56 1.84
H -2.43 2.30 -3.32
C 2.38 -3.64 -2.22
C -0.25 2.35 0.87
H 3.41 -3.70 -1.87
S 0.97 -2.56 1.64
H -1.27 2.18 4.14
H 0.57 -3.54 0.83
H 0.70 0.40 2.62
H -0.84 -0.14 3.24
C 1.99 -1.80 -0.83
C -0.27 1.81 3.92
C 0.71 0.45 -1.10
H 0.82 2.19 0.98
H -1.68 2.63 -0.73
H 0.67 2.18 -2.32
H -0.24 3.60 -0.87
C -1.93 -1.25 0.56
H 2.00 -4.64 -2.41
H -1.73 0.61 -0.28
O -1.47 2.25 -3.43
H 0.16 1.43 4.85
H -0.77 -2.60 -0.88
C 1.17 -1.28 0.37
H -1.63 -1.22 -1.62
C -1.01 1.19 1.57
H -0.71 0.48 -3.22
H 1.42 0.94 -0.44
S 1.77 -0.55 -2.19
N -1.12 1.15 -2.58
C -0.60 2.60 -0.62
H 2.34 -3.06 -3.14
H -3.01 -1.23 0.47
C -0.04 -0.55 -0.24
C -0.32 0.73 2.85
C -1.21 0.10 0.53
C -1.11 -1.58 -0.73
H 1.80 -0.55 0.88
H -1.64 -1.89 1.39
H 3.05 -1.85 -0.58
H 0.33 2.67 3.60
O 1.55 -3.07 -1.22
H -0.46 3.28 1.40
SMILES: CC[C@H]1CC[C@H](NO)[C@@H]2S[C@H](OC)[C@H](S)[C@]23CC[C@@H]13

44
C14H25NO2S2
C -1.17 -0.34 -0.31
H 0.98 -2.02 0.56
C -0.90 -1.86 -0.45
H -0.47 2.13 -1.06
H 3.19 1.47 -1.69
C -2.00 0.68 2.08
C 1.35 2.06 0.15
H 3.76 -0.11 -1.18
H -4.28 2.01 1.75
S 0.13 -0.89 2.90
O -2.29 2.03 2.32
H -1.09 -3.57 0.60
H -1.26 0.05 -1.32
C 1.35 0.52 0.07
C 1.45 -1.52 -1.48
C -0.49 0.52 1.94
H -0.03 1.38 2.42
S -2.76 0.07 0.51
H 1.92 2.61 -0.59
H 2.56 0.54 -3.93
H -3.37 -2.24 0.63
C -0.18 2.04 -0.01
H 0.91 0.50 -2.02
C 1.63 0.01 -1.35
C 0.59 -2.21 -0.43
H -3.97 1.65 3.47
H -0.78 2.72 0.58
H -1.33 -2.17 -1.40
H 0.66 -3.29 -0.60
O -2.88 -2.97 0.23
H -3.77 3.30 2.85
C 3.03 0.40 -1.82
H -2.40 0.08 2.90
H 1.99 0.00 0.79
N -1.53 -2.65 0.61
H 3.22 -1.03 -3.46
H 4.28 0.37 -3.59
C -0.17 0.55 0.44
C 3.29 0.05 -3.28
H 1.64 2.42 1.14
H 2.45 -1.98 -1.40
H -0.66 -1.81 2.32
H 1.09 -1.76 -2.48
C -3.66 2.25 2.61
SMILES: CC[C@H]1CC[C@@H](NO)[C@H]2S[C@H](OC)[C@@H](S)[C@]23CC[C@H]13

55
C18H31NO5
H -1.56 -0.45 2.90
H 3.61 0.80 -2.46
H 4.96 2.38 -3.32
C 2.61 1.20 -2.26
C 4.89 3.25 -2.65
H -0.39 -2.46 2.01
C -2.02 -1.04 2.11
C -2.40 -3.55 0.81
C -1.65 1.52 -2.14
C 0.42 0.70 -1.16
H -2.16 -3.20 6.43
C 3.45 3.60 -2.32
C 1.82 0.17 -1.47
H 5.45 3.01 -1.75
C 2.72 2.53 -1.51
H -3.88 -1.44 3.10
H 1.76 -0.78 -1.99
C 0.05 -0.81 0.77
H -0.64 -3.46 5.57
H 3.43 4.53 -1.76
H 2.13 1.38 -3.23
H 1.43 3.92 -0.49
H 0.77 3.31 -2.00
H -0.93 -1.09 -2.74
H -1.04 0.05 -4.10
N -0.33 0.93 -2.36
H 2.89 3.78 -3.24
C -3.05 -2.02 2.68
C 1.33 3.03 -1.10
H 2.31 -0.02 -0.52
H -2.14 1.63 -3.10
C -3.56 -2.94 1.57
H -4.18 -3.73 1.99
O -1.89 -2.03 4.74
H -1.56 2.51 -1.70
C -0.44 -0.24 -3.23
C -0.95 -1.80 1.33
H 0.53 -0.54 -3.59
H 1.10 1.70 0.58
H -2.29 0.90 -1.50
O -2.59 -4.02 3.98
H -0.89 -1.95 6.49
C -1.36 -2.72 5.88
H -4.16 -2.35 0.88
H 3.29 2.35 -0.59
H -2.76 -4.11 -0.05
H -1.84 -4.23 1.46
H -0.42 2.33 -0.01
O -1.53 -2.55 0.29
H 5.39 4.08 -3.15
H -2.52 -0.36 1.42
C 0.56 1.97 -0.32
O -0.35 -0.32 -0.40
C -2.49 -2.82 3.84
O 1.04 -0.50 1.39
SMILES: CC[C@@H]1CC[C@](OC(=O)[C@H]2C[C@H](C(=O)OC)CCO2)(N(C)C)CC1